Bond dissociation enthalpies, calculated (isolated molecules, 298.15 K, ±2 kJ/mol)

**CSc1cc(S)[nH]n1**

bond,radicals formed,bond dissociation enthalpy (kJ/mol)
C-S,[CH3] + [S]c1cc(S)[nH]n1,287.5
C-S,C[S] + Sc1c[c]n[nH]1,381.5
C-S,CSc1c[c][nH]n1 + [SH],393.7
C-H,[CH2]Sc1cc(S)[nH]n1 + [H],397.3
C-H,CSc1[c]c(S)[nH]n1 + [H],509.2
S-H,CSc1cc([S])[nH]n1 + [H],318.4
N-H,CSC1=N[N]C(S)=C1 + [H],387.2

**CC(C)CCc1cccc(CO)c1**

bond,radicals formed,bond dissociation enthalpy (kJ/mol)
C-C,[CH3] + C[CH]CCc1cccc(CO)c1,369.7
C-C,C[CH]C + [CH2]Cc1cccc(CO)c1,368.5
C-C,[CH2]C(C)C + [CH2]c1cccc(CO)c1,324.2
C-C,[CH2]CC(C)C + OCc1c[c]ccc1,430.6
C-C,CC(C)CCc1c[c]ccc1 + [CH2]O,414.3
C-O,[CH2]c1cccc(CCC(C)C)c1 + [OH],340.2
C-H,[CH2]C(C)CCc1cccc(CO)c1 + [H],424.8
C-H,C[C](C)CCc1cccc(CO)c1 + [H],403.0
C-H,CC(C)[CH]Cc1cccc(CO)c1 + [H],415.6
C-H,CC(C)C[CH]c1cccc(CO)c1 + [H],368.5
C-H,CC(C)CCc1[c]ccc(CO)c1 + [H],471.0
C-H,CC(C)CCc1c[c]cc(CO)c1 + [H],470.5
C-H,CC(C)CCc1cc[c]c(CO)c1 + [H],472.7
C-H,CC(C)CCc1cccc([CH]O)c1 + [H],348.4
O-H,CC(C)CCc1cccc(C[O])c1 + [H],440.0
C-H,CC(C)CCc1[c]c(CO)ccc1 + [H],472.8

**NC(O)C(O)C=O**

bond,radicals formed,bond dissociation enthalpy (kJ/mol)
C-N,[NH2] + O=CC(O)[CH]O,372.0
C-O,N[CH]C(O)C=O + [OH],394.0
C-C,N[CH]O + O=C[CH]O,292.0
C-O,NC(O)[CH]C=O + [OH],378.1
C-C,NC(O)[CH]O + [CH]=O,334.8
N-H,[NH]C(O)C(O)C=O + [H],428.2
C-H,N[C](O)C(O)C=O + [H],395.9
O-H,NC([O])C(O)C=O + [H],456.1
C-H,NC(O)[C](O)C=O + [H],337.1
O-H,NC(O)C([O])C=O + [H],460.4
C-H,NC(O)C(O)[C]=O + [H],387.2

**CC(=O)OC1C=C(c2ccco2)C1**

bond,radicals formed,bond dissociation enthalpy (kJ/mol)
C-C,[CH3] + O=[C]OC1C=C(c2ccco2)C1,393.0
C-O,C[C]=O + [O]C1C=C(c2ccco2)C1,414.0
C-O,CC([O])=O + [CH]1C=C(c2ccco2)C1,317.0
C-C,CC(=O)OC1C=[C]C1 + [c]1ccco1,544.4
C-H,[CH2]C(=O)OC1C=C(c2ccco2)C1 + [H],411.7
C-H,CC(=O)O[C]1C=C(c2ccco2)C1 + [H],360.9
C-H,CC(=O)OC1[C]=C(c2ccco2)C1 + [H],478.2
C-H,CC(=O)OC1C=C(c2[c]cco2)C1 + [H],503.4
C-H,CC(=O)OC1C=C(c2c[c]co2)C1 + [H],502.6
C-H,CC(=O)OC1C=C(c2cc[c]o2)C1 + [H],501.2
C-H,CC(=O)OC1[CH]C(c2ccco2)=C1 + [H],390.7